Relaxed molecules, computed positions (Å). Atoms in no particular order

atom x y z
C1 1.056 -0.083 1.645
C2 0.567 -1.311 2.446
H3 -0.741 -2.552 1.062
C4 0.741 -0.431 -0.937
H5 -1.293 1.432 -3.221
H6 -0.315 -1.071 3.038
H7 -1.809 0.384 -1.901
H8 -2.543 1.972 -2.091
H9 1.714 -0.925 -0.999
C10 0.179 -1.974 1.106
H11 1.287 -1.825 3.076
C12 -1.608 1.417 -2.180
H13 -0.373 3.075 -1.557
C14 0.190 -0.566 0.462
H15 2.115 -0.162 1.398
H16 0.088 -0.909 -1.669
H17 0.999 -2.578 0.715
S18 1.088 1.273 -1.438
H19 0.863 0.908 2.050
H20 -0.807 -0.127 0.526
H21 -0.855 2.021 -0.242
C22 -0.545 2.033 -1.287

SMILES: CCSCC1CCC1

atom x y z
C1 -0.533 -1.666 -1.928
O2 -0.925 -2.691 -2.300
C3 -0.139 -0.873 2.255
C4 -0.048 -0.185 -0.065
H5 0.219 2.483 2.014
C6 0.001 0.451 2.664
H7 0.139 1.934 -0.380
C8 -0.156 -1.189 0.904
C9 0.401 0.457 -2.544
C10 0.115 1.451 1.708
F11 -0.532 1.473 -2.756
H12 -0.225 -1.661 2.988
H13 1.323 0.941 -2.224
H14 0.563 -0.037 -3.500
C15 0.083 1.141 0.352
H16 0.020 0.696 3.715
C17 -0.064 -0.503 -1.504
H18 -0.243 -2.225 0.601

SMILES: O=C=C(CF)c1ccccc1

atom x y z
H1 -0.613 -0.954 -2.759
H2 -1.075 -2.366 2.209
O3 1.322 -2.733 2.028
N4 0.883 -1.715 2.534
H5 -0.040 0.528 -3.526
C6 0.144 2.345 -1.067
C7 -0.809 0.037 0.066
P8 -1.063 1.001 -1.397
C9 -0.095 -0.014 -2.583
H10 0.217 2.963 -1.962
H11 -0.221 2.966 -0.253
C12 -0.574 -1.406 2.291
O13 1.512 -0.917 3.205
C14 -0.714 -0.620 1.080
H15 -0.914 -0.859 3.166
H16 1.129 1.956 -0.813
H17 0.911 -0.216 -2.220

SMILES: CP(C)C#CC[N+](=O)[O-]